Computed bond lengths and angles (gas phase, atoms numbered as in the SMILES, hydrogens last)

**C/C=C\c1ccc(C)cc1**

bond: length (Å)
C1-C2: 1.497
C2=C3: 1.340
C3-C4: 1.472
C4:C5: 1.397
C5:C6: 1.391
C6:C7: 1.393
C7-C8: 1.502
C7:C9: 1.396
C9:C10: 1.387
C10:C4: 1.399
C1-H11: 1.092
C1-H12: 1.090
C1-H13: 1.088
C2-H14: 1.084
C3-H15: 1.084
C5-H16: 1.081
C6-H17: 1.083
C8-H18: 1.088
C8-H19: 1.091
C8-H20: 1.089
C9-H21: 1.083
C10-H22: 1.083

angle: value (degrees)
C1-C2-C3: 127.3
C2-C3-C4: 127.6
C3-C4-C5: 123.1
C3-C4-C10: 119.1
C5-C4-C10: 117.8
C4-C5-C6: 120.8
C5-C6-C7: 121.3
C6-C7-C8: 121.3
C6-C7-C9: 118.0
C8-C7-C9: 120.8
C7-C9-C10: 121.0
C9-C10-C4: 121.2

**CC(C)(C)[C@H]1CC[C@@H](NO)CC1**

bond: length (Å)
C1-C2: 1.531
C2-C3: 1.531
C2-C4: 1.529
C2-C5: 1.550
C5-C6: 1.531
C6-C7: 1.526
C7-C8: 1.522
C8-N9: 1.465
N9-O10: 1.440
C8-C11: 1.524
C11-C12: 1.528
C12-C5: 1.532
C1-H13: 1.092
C1-H14: 1.089
C1-H15: 1.091
C3-H16: 1.092
C3-H17: 1.091
C3-H18: 1.089
C4-H19: 1.090
C4-H20: 1.090
C4-H21: 1.091
C5-H22: 1.100
C6-H23: 1.092
C6-H24: 1.090
C7-H25: 1.094
C7-H26: 1.090
C8-H27: 1.096
N9-H28: 1.015
O10-H29: 0.959
C11-H30: 1.094
C11-H31: 1.093
C12-H32: 1.090
C12-H33: 1.092

angle: value (degrees)
C1-C2-C3: 107.5
C1-C2-C4: 108.7
C1-C2-C5: 109.8
C3-C2-C4: 108.7
C3-C2-C5: 109.7
C4-C2-C5: 112.3
C2-C5-C6: 113.9
C2-C5-C12: 113.7
C6-C5-C12: 108.7
C5-C6-C7: 111.7
C6-C7-C8: 112.3
C7-C8-N9: 110.3
C7-C8-C11: 110.3
N9-C8-C11: 108.0

**CC(C)(C)[C@H]1CC[C@H](NO)CC1**

bond: length (Å)
C1-C2: 1.531
C2-C3: 1.531
C2-C4: 1.529
C2-C5: 1.550
C5-C6: 1.532
C6-C7: 1.526
C7-C8: 1.520
C8-N9: 1.460
N9-O10: 1.441
C8-C11: 1.517
C11-C12: 1.526
C12-C5: 1.532
C1-H13: 1.091
C1-H14: 1.089
C1-H15: 1.092
C3-H16: 1.091
C3-H17: 1.089
C3-H18: 1.092
C4-H19: 1.090
C4-H20: 1.091
C4-H21: 1.090
C5-H22: 1.099
C6-H23: 1.089
C6-H24: 1.094
C7-H25: 1.093
C7-H26: 1.094
C8-H27: 1.099
N9-H28: 1.015
O10-H29: 0.959
C11-H30: 1.094
C11-H31: 1.090
C12-H32: 1.094
C12-H33: 1.089

angle: value (degrees)
C1-C2-C3: 107.5
C1-C2-C4: 108.7
C1-C2-C5: 109.8
C3-C2-C4: 108.7
C3-C2-C5: 109.7
C4-C2-C5: 112.4
C2-C5-C6: 113.8
C2-C5-C12: 114.0
C6-C5-C12: 108.9
C5-C6-C7: 111.8
C6-C7-C8: 111.2
C7-C8-N9: 108.2
C7-C8-C11: 110.1
N9-C8-C11: 110.6